# Calculated enthalpies of isomers of C10H13FN2O2 (gas phase, 298.15 K, from a machine-learned potential, ±3 kJ/mol)

| isomer | enthalpy above the lowest of these (kJ/mol) |
| --- | --- |
| N#C[C@@H]1CC[C@@H]2CNC[C@]2(F)[C@@H]1C(=O)O | 0 |
| N[C@@H](C(=O)NCCO)c1ccc(F)cc1 | 6 |
| N[C@@H](Oc1ccccc1)C(=O)NCCF | 32 |
| COc1ccc([C@@H](N)C(=O)NCF)cc1 | 34 |
| CN(C)[C@@H](Nc1ccc(F)cc1)C(=O)O | 41 |
| COCNC(=O)[C@@H](N)c1ccc(F)cc1 | 44 |
| COC(=O)c1ccc(CNCN)c(F)c1 | 46 |
| Oc1ccccc1O[C@@H]1NCC[C@@H](F)N1 | 52 |
| CNCC(=O)c1ccncc1O[C@@H](C)F | 108 |
| Fc1ncncc1OC[C@@H]1CCCOC1 | 122 |
| COc1cc(F)cc(/C(CN)=N\O)c1C | 228 |
| NC[C@@H](CCF)c1ccc([N+](=O)[O-])cc1 | 293 |